**Computed enthalpies of isomers of C12H18BrClO3S (isolated molecules, 298.15 K, machine-learned potential, ±0.3 kcal/mol)**

isomer: enthalpy above the lowest of these (kcal/mol)
- C/C=C/[C@]1(COC=O)C[C@@](Br)(CCl)S[C@H]1OCC: 0.0
- C/C=C/[C@]1(COC=O)C[C@](Br)(CCl)S[C@H]1OCC: 0.2
- C/C=C/[C@]1(COC=O)C[C@](Br)(CCl)S[C@@H]1OCC: 1.8
- C/C=C/[C@]1(COC=O)C[C@@](Br)(CCl)S[C@@H]1OCC: 1.9